Calculated reaction enthalpies from bond strengths (isolated molecules, 298.15 K, bond dissociation enthalpies in kJ/mol, from a machine-learned potential, ±1.9 kJ/mol)

C#CC(C)CC#N + O → C#CC(C)CO + C#N; broken C-C in C#CC(C)CC#N 509.4, O-H in O 496.4; formed C-O in C#CC(C)CO 404.0, C-H in C#N 528.3; ΔH 1005.8 - 932.3 = 73.5 kJ/mol